# Calculated effects of one substituent (gas phase, 298.15 K, from a machine-learned potential, ±2 kJ/mol)

## Bond dissociation enthalpy

substituent: molecule | product | bond dissociation enthalpy (kJ/mol)
aminomethyl: NCc1ccc2cccc(O)c2c1 | NCc1ccc2c[c]cc(O)c2c1 + [H] | 471.7
H: 1-hydroxynaphthalene, Oc1cccc2ccccc12 | Oc1c[c]cc2ccccc12 + [H] | 471.8
tert-butyl: CC(C)(C)c1ccc2cccc(O)c2c1 | CC(C)(C)c1ccc2c[c]cc(O)c2c1 + [H] | 471.8
benzyl: Oc1cccc2ccc(Cc3ccccc3)cc12 | Oc1c[c]cc2ccc(Cc3ccccc3)cc12 + [H] | 471.8
methoxycarbonyl: COC(=O)c1ccc2cccc(O)c2c1 | COC(=O)c1ccc2c[c]cc(O)c2c1 + [H] | 471.8
isopropyl: CC(C)c1ccc2cccc(O)c2c1 | CC(C)c1ccc2c[c]cc(O)c2c1 + [H] | 471.8
acetamido: CC(=O)Nc1ccc2cccc(O)c2c1 | CC(=O)Nc1ccc2c[c]cc(O)c2c1 + [H] | 471.8
ethyl: CCc1ccc2cccc(O)c2c1 | CCc1ccc2c[c]cc(O)c2c1 + [H] | 471.8
carboxy: O=C(O)c1ccc2cccc(O)c2c1 | O=C(O)c1ccc2c[c]cc(O)c2c1 + [H] | 471.9
phenyl: Oc1cccc2ccc(-c3ccccc3)cc12 | Oc1c[c]cc2ccc(-c3ccccc3)cc12 + [H] | 471.9
methyl: Cc1ccc2cccc(O)c2c1 | Cc1ccc2c[c]cc(O)c2c1 + [H] | 471.9
acetyl: CC(=O)c1ccc2cccc(O)c2c1 | CC(=O)c1ccc2c[c]cc(O)c2c1 + [H] | 471.9
vinyl: C=Cc1ccc2cccc(O)c2c1 | C=Cc1ccc2c[c]cc(O)c2c1 + [H] | 472.0
hydroxymethyl: OCc1ccc2cccc(O)c2c1 | OCc1ccc2c[c]cc(O)c2c1 + [H] | 472.0
cyclopropyl: Oc1cccc2ccc(C3CC3)cc12 | Oc1c[c]cc2ccc(C3CC3)cc12 + [H] | 472.0
ethynyl: C#Cc1ccc2cccc(O)c2c1 | C#Cc1ccc2c[c]cc(O)c2c1 + [H] | 472.1
formyl: O=Cc1ccc2cccc(O)c2c1 | O=Cc1ccc2c[c]cc(O)c2c1 + [H] | 472.1
carbamoyl: NC(=O)c1ccc2cccc(O)c2c1 | NC(=O)c1ccc2c[c]cc(O)c2c1 + [H] | 472.1
methylsulfonyl: CS(=O)(=O)c1ccc2cccc(O)c2c1 | CS(=O)(=O)c1ccc2c[c]cc(O)c2c1 + [H] | 472.3
trifluoromethyl: Oc1cccc2ccc(C(F)(F)F)cc12 | Oc1c[c]cc2ccc(C(F)(F)F)cc12 + [H] | 472.4
dimethylamino: CN(C)c1ccc2cccc(O)c2c1 | CN(C)c1ccc2c[c]cc(O)c2c1 + [H] | 472.4
methylthio: CSc1ccc2cccc(O)c2c1 | CSc1ccc2c[c]cc(O)c2c1 + [H] | 472.4
acetoxy: CC(=O)Oc1ccc2cccc(O)c2c1 | CC(=O)Oc1ccc2c[c]cc(O)c2c1 + [H] | 472.5
chloro: Oc1cccc2ccc(Cl)cc12 | Oc1c[c]cc2ccc(Cl)cc12 + [H] | 472.5
cyano: N#Cc1ccc2cccc(O)c2c1 | N#Cc1ccc2c[c]cc(O)c2c1 + [H] | 472.6
mercapto: Oc1cccc2ccc(S)cc12 | Oc1c[c]cc2ccc(S)cc12 + [H] | 472.6
amino: Nc1ccc2cccc(O)c2c1 | Nc1ccc2c[c]cc(O)c2c1 + [H] | 472.6
bromo: Oc1cccc2ccc(Br)cc12 | Oc1c[c]cc2ccc(Br)cc12 + [H] | 472.6
nitro: O=[N+]([O-])c1ccc2cccc(O)c2c1 | O=[N+]([O-])c1ccc2c[c]cc(O)c2c1 + [H] | 472.7
methoxy: COc1ccc2cccc(O)c2c1 | COc1ccc2c[c]cc(O)c2c1 + [H] | 472.7
fluoro: Oc1cccc2ccc(F)cc12 | Oc1c[c]cc2ccc(F)cc12 + [H] | 472.8
hydroxy: Oc1ccc2cccc(O)c2c1 | Oc1ccc2c[c]cc(O)c2c1 + [H] | 472.9

substituent: molecule, product, bond dissociation enthalpy (kJ/mol)
dimethylamino: CN(C)c1cccc(CCC=O)c1, CN(C)c1[c]ccc(CCC=O)c1 + [H], 466.3
tert-butyl: CC(C)(C)c1cccc(CCC=O)c1, CC(C)(C)c1[c]ccc(CCC=O)c1 + [H], 466.5
carbamoyl: NC(=O)c1cccc(CCC=O)c1, NC(=O)c1[c]ccc(CCC=O)c1 + [H], 466.7
acetyl: CC(=O)c1cccc(CCC=O)c1, CC(=O)c1[c]ccc(CCC=O)c1 + [H], 469.0
cyclopropyl: O=CCCc1cccc(C2CC2)c1, O=CCCc1cc[c]c(C2CC2)c1 + [H], 469.7
isopropyl: CC(C)c1cccc(CCC=O)c1, CC(C)c1[c]ccc(CCC=O)c1 + [H], 470.3
vinyl: C=Cc1cccc(CCC=O)c1, C=Cc1[c]ccc(CCC=O)c1 + [H], 470.8
aminomethyl: NCc1cccc(CCC=O)c1, NCc1[c]ccc(CCC=O)c1 + [H], 471.4
phenyl: O=CCCc1cccc(-c2ccccc2)c1, O=CCCc1cc[c]c(-c2ccccc2)c1 + [H], 471.6
ethyl: CCc1cccc(CCC=O)c1, CCc1[c]ccc(CCC=O)c1 + [H], 471.6
benzyl: O=CCCc1cccc(Cc2ccccc2)c1, O=CCCc1cc[c]c(Cc2ccccc2)c1 + [H], 472.0
methyl: Cc1cccc(CCC=O)c1, Cc1[c]ccc(CCC=O)c1 + [H], 472.2
hydroxymethyl: O=CCCc1cccc(CO)c1, O=CCCc1cc[c]c(CO)c1 + [H], 472.4
methylthio: CSc1cccc(CCC=O)c1, CSc1[c]ccc(CCC=O)c1 + [H], 472.4
H: O=CCCc1ccccc1, O=CCCc1cc[c]cc1 + [H], 472.6
methoxy: COc1cccc(CCC=O)c1, COc1[c]ccc(CCC=O)c1 + [H], 473.6
mercapto: O=CCCc1cccc(S)c1, O=CCCc1cc[c]c(S)c1 + [H], 474.2
amino: Nc1cccc(CCC=O)c1, Nc1[c]ccc(CCC=O)c1 + [H], 474.5
acetamido: CC(=O)Nc1cccc(CCC=O)c1, CC(=O)Nc1[c]ccc(CCC=O)c1 + [H], 474.9
formyl: O=CCCc1cccc(C=O)c1, O=CCCc1cc[c]c(C=O)c1 + [H], 475.2
methoxycarbonyl: COC(=O)c1cccc(CCC=O)c1, COC(=O)c1[c]ccc(CCC=O)c1 + [H], 476.4
hydroxy: O=CCCc1cccc(O)c1, O=CCCc1cc[c]c(O)c1 + [H], 476.8
carboxy: O=CCCc1cccc(C(=O)O)c1, O=CCCc1cc[c]c(C(=O)O)c1 + [H], 477.1
ethynyl: C#Cc1cccc(CCC=O)c1, C#Cc1[c]ccc(CCC=O)c1 + [H], 477.6
bromo: O=CCCc1cccc(Br)c1, O=CCCc1cc[c]c(Br)c1 + [H], 477.9
trifluoromethyl: O=CCCc1cccc(C(F)(F)F)c1, O=CCCc1cc[c]c(C(F)(F)F)c1 + [H], 478.4
methylsulfonyl: CS(=O)(=O)c1cccc(CCC=O)c1, CS(=O)(=O)c1[c]ccc(CCC=O)c1 + [H], 479.3
chloro: O=CCCc1cccc(Cl)c1, O=CCCc1cc[c]c(Cl)c1 + [H], 479.7
cyano: N#Cc1cccc(CCC=O)c1, N#Cc1[c]ccc(CCC=O)c1 + [H], 479.8
acetoxy: CC(=O)Oc1cccc(CCC=O)c1, CC(=O)Oc1[c]ccc(CCC=O)c1 + [H], 480.6
fluoro: O=CCCc1cccc(F)c1, O=CCCc1cc[c]c(F)c1 + [H], 482.6
nitro: O=CCCc1cccc([N+](=O)[O-])c1, O=CCCc1cc[c]c([N+](=O)[O-])c1 + [H], 484.1

## Deprotonation enthalpy

substituent: molecule, product, deprotonation enthalpy (kJ/mol)
carboxy: O=C(O)CNC(=O)NC[N+](=O)[O-], O=C(O)CNC(=O)[N-]C[N+](=O)[O-], 1370.7
methylsulfonyl: CS(=O)(=O)CNC(=O)NC[N+](=O)[O-], CS(=O)(=O)CNC(=O)[N-]C[N+](=O)[O-], 1380.8
bromo: O=C(NCBr)NC[N+](=O)[O-], O=C([N-]C[N+](=O)[O-])NCBr, 1392.6
cyano: N#CCNC(=O)NC[N+](=O)[O-], N#CCNC(=O)[N-]C[N+](=O)[O-], 1396.2
carbamoyl: NC(=O)CNC(=O)NC[N+](=O)[O-], NC(=O)CNC(=O)[N-]C[N+](=O)[O-], 1401.1
chloro: O=C(NCCl)NC[N+](=O)[O-], O=C([N-]C[N+](=O)[O-])NCCl, 1402.2
trifluoromethyl: O=C(NC[N+](=O)[O-])NCC(F)(F)F, O=C([N-]C[N+](=O)[O-])NCC(F)(F)F, 1411.2
fluoro: O=C(NCF)NC[N+](=O)[O-], O=C([N-]C[N+](=O)[O-])NCF, 1412.1
hydroxymethyl: O=C(NCCO)NC[N+](=O)[O-], O=C([N-]C[N+](=O)[O-])NCCO, 1412.6
mercapto: O=C(NCS)NC[N+](=O)[O-], O=C([N-]C[N+](=O)[O-])NCS, 1415.2
acetamido: CC(=O)NCNC(=O)NC[N+](=O)[O-], CC(=O)NCNC(=O)[N-]C[N+](=O)[O-], 1415.8
methylthio: CSCNC(=O)NC[N+](=O)[O-], CSCNC(=O)[N-]C[N+](=O)[O-], 1416.0
hydroxy: O=C(NCO)NC[N+](=O)[O-], O=C([N-]C[N+](=O)[O-])NCO, 1416.5
acetyl: CC(=O)CNC(=O)NC[N+](=O)[O-], CC(=O)CNC(=O)[N-]C[N+](=O)[O-], 1417.9
formyl: O=CCNC(=O)NC[N+](=O)[O-], O=CCNC(=O)[N-]C[N+](=O)[O-], 1421.7
acetoxy: CC(=O)OCNC(=O)NC[N+](=O)[O-], CC(=O)OCNC(=O)[N-]C[N+](=O)[O-], 1423.0
phenyl: O=C(NCc1ccccc1)NC[N+](=O)[O-], O=C([N-]C[N+](=O)[O-])NCc1ccccc1, 1424.4
methoxy: COCNC(=O)NC[N+](=O)[O-], COCNC(=O)[N-]C[N+](=O)[O-], 1424.9
ethynyl: C#CCNC(=O)NC[N+](=O)[O-], C#CCNC(=O)[N-]C[N+](=O)[O-], 1427.7
benzyl: O=C(NCCc1ccccc1)NC[N+](=O)[O-], O=C([N-]C[N+](=O)[O-])NCCc1ccccc1, 1427.9
amino: NCNC(=O)NC[N+](=O)[O-], NCNC(=O)[N-]C[N+](=O)[O-], 1430.4
methoxycarbonyl: COC(=O)CNC(=O)NC[N+](=O)[O-], COC(=O)CNC(=O)[N-]C[N+](=O)[O-], 1433.8
vinyl: C=CCNC(=O)NC[N+](=O)[O-], C=CCNC(=O)[N-]C[N+](=O)[O-], 1433.9
tert-butyl: CC(C)(C)CNC(=O)NC[N+](=O)[O-], CC(C)(C)CNC(=O)[N-]C[N+](=O)[O-], 1436.7
isopropyl: CC(C)CNC(=O)NC[N+](=O)[O-], CC(C)CNC(=O)[N-]C[N+](=O)[O-], 1437.6
cyclopropyl: O=C(NCC1CC1)NC[N+](=O)[O-], O=C([N-]C[N+](=O)[O-])NCC1CC1, 1437.9
ethyl: CCCNC(=O)NC[N+](=O)[O-], CCCNC(=O)[N-]C[N+](=O)[O-], 1438.9
methyl: CCNC(=O)NC[N+](=O)[O-], CCNC(=O)[N-]C[N+](=O)[O-], 1440.9
aminomethyl: NCCNC(=O)NC[N+](=O)[O-], NCCNC(=O)[N-]C[N+](=O)[O-], 1442.6
H: CNC(=O)NC[N+](=O)[O-], CNC(=O)[N-]C[N+](=O)[O-], 1443.0
dimethylamino: CN(C)CNC(=O)NC[N+](=O)[O-], CN(C)CNC(=O)[N-]C[N+](=O)[O-], 1444.2